Conformers, calculated (gas phase, atoms numbered as in the SMILES, hydrogens last, ±0.4 kJ/mol):

**O=C(N[C@@H]1CCCCN1)[C@@]12CCNCC[C@H]1CCSC2**

| conformer | shape | energy above the lowest (kJ/mol) |
| --- | --- | --- |
| 1 | O1-C2-N3-C4 0°; C2-N3-C4-C5 -168°; O1-C2-C10-C11 156°; hydrogen bond N3-H···N13 1.99 Å | 0.00 |
| 2 | O1-C2-N3-C4 7°; C2-N3-C4-C5 -173°; O1-C2-C10-C11 -159° | 14.34 |
| 3 | O1-C2-N3-C4 -1°; C2-N3-C4-C5 -76°; O1-C2-C10-C11 -40°; N3 on C4 equatorial; C2 on C10 axial; C11 on C10 equatorial; C15 on C16 equatorial | 25.56 |
| 4 | O1-C2-N3-C4 6°; C2-N3-C4-C5 -71°; O1-C2-C10-C11 -135° | 32.81 |
| 5 | O1-C2-N3-C4 8°; C2-N3-C4-C5 -73°; O1-C2-C10-C11 -115°; N3 on C4 equatorial; C2 on C10 axial; C11 on C10 equatorial; C15 on C16 equatorial | 32.89 |

**O=C(N[C@@H]1CCCCN1)[C@]12CCNCC[C@@H]1CCSC2**

| conformer | shape | energy above the lowest (kJ/mol) |
| --- | --- | --- |
| 1 | O1-C2-N3-C4 3°; C2-N3-C4-C5 -171°; O1-C2-C10-C11 25°; N3 on C4 equatorial; C2 on C10 axial; C11 on C10 equatorial; C15 on C16 equatorial | 0.00 |
| 2 | O1-C2-N3-C4 -1°; C2-N3-C4-C5 -96°; O1-C2-C10-C11 124°; N3 on C4 equatorial; C2 on C10 axial; C11 on C10 equatorial; C15 on C16 equatorial | 3.45 |
| 3 | O1-C2-N3-C4 -6°; C2-N3-C4-C5 72°; O1-C2-C10-C11 13°; N3 on C4 equatorial; C2 on C10 axial; C11 on C10 equatorial; C15 on C16 equatorial; hydrogen bond N9-H···O1 2.22 Å | 7.00 |
| 4 | O1-C2-N3-C4 -4°; C2-N3-C4-C5 -76°; O1-C2-C10-C11 5°; N3 on C4 equatorial; C2 on C10 axial; C11 on C10 equatorial; C15 on C16 equatorial | 12.92 |
| 5 | O1-C2-N3-C4 -2°; C2-N3-C4-C5 -168°; O1-C2-C10-C11 29°; hydrogen bond N13-H···O1 2.21 Å | 18.53 |